**Calculated enthalpies of homolysis (gas phase, 298.15 K, ±0.4 kcal/mol)**

**O=C(O)CC=CF**

| bond | radicals formed | enthalpy of homolysis (kcal/mol) |
| --- | --- | --- |
| C-C | O=[C]O + [CH2]C=CF | 77.7 |
| C-H | O=C(O)[CH]C=CF + [H] | 82.3 |
| C-C | [CH2]C(=O)O + [CH]=CF | 100.4 |
| C-O | O=[C]CC=CF + [OH] | 109.5 |
| O-H | [O]C(=O)CC=CF + [H] | 110.1 |
| C-H | O=C(O)C[C]=CF + [H] | 113.1 |
| C-H | O=C(O)CC=[C]F + [H] | 113.8 |
| C-F | [CH]=CCC(=O)O + [F] | 124.4 |

**O=C(O)CC=C[N+](=O)[O-]**

| bond | radicals formed | enthalpy of homolysis (kcal/mol) |
| --- | --- | --- |
| C-N | [CH]=CCC(=O)O + O=[N+][O-] | 71.0 |
| C-C | O=[C]O + [CH2]C=C[N+](=O)[O-] | 75.3 |
| C-H | O=C(O)[CH]C=C[N+](=O)[O-] + [H] | 82.5 |
| C-C | [CH2]C(=O)O + [CH]=C[N+](=O)[O-] | 99.0 |
| C-O | O=[C]CC=C[N+](=O)[O-] + [OH] | 109.7 |
| C-H | O=C(O)C[C]=C[N+](=O)[O-] + [H] | 110.7 |
| O-H | [O]C(=O)CC=C[N+](=O)[O-] + [H] | 111.2 |
| C-H | O=C(O)CC=[C][N+](=O)[O-] + [H] | 116.7 |

**O=C(O)CC=Cc1ccncc1**

| bond | radicals formed | enthalpy of homolysis (kcal/mol) |
| --- | --- | --- |
| C-C | O=[C]O + [CH2]C=Cc1ccncc1 | 73.4 |
| C-H | O=C(O)[CH]C=Cc1ccncc1 + [H] | 77.8 |
| C-C | [CH2]C(=O)O + [CH]=Cc1ccncc1 | 97.0 |
| C-H | O=C(O)CC=[C]c1ccncc1 + [H] | 104.9 |
| C-H | O=C(O)CC=Cc1c[c]ncc1 + [H] | 107.3 |
| C-O | O=[C]CC=Cc1ccncc1 + [OH] | 109.3 |
| C-H | O=C(O)C[C]=Cc1ccncc1 + [H] | 110.0 |
| O-H | [O]C(=O)CC=Cc1ccncc1 + [H] | 110.1 |
| C-H | O=C(O)CC=Cc1[c]cncc1 + [H] | 112.9 |
| C-C | [CH]=CCC(=O)O + [c]1ccncc1 | 116.4 |

**O=CC=CB(O)O**

| bond | radicals formed | enthalpy of homolysis (kcal/mol) |
| --- | --- | --- |
| C-H | O=[C]C=CB(O)O + [H] | 85.8 |
| C-C | [CH]=O + [CH]=CB(O)O | 95.3 |
| C-H | O=CC=[C]B(O)O + [H] | 105.6 |
| C-H | O=C[C]=CB(O)O + [H] | 106.8 |
| C-B | [CH]=CC=O + O[B]O | 117.4 |
| O-H | [O]B(O)C=CC=O + [H] | 117.5 |
| B-O | O=CC=C[B]O + [OH] | 148.6 |

**O=CC=CBr**

| bond | radicals formed | enthalpy of homolysis (kcal/mol) |
| --- | --- | --- |
| C-Br | [CH]=CC=O + [Br] | 80.2 |
| C-H | O=[C]C=CBr + [H] | 90.5 |
| C-C | [CH]=O + [CH]=CBr | 95.0 |
| C-H | O=CC=[C]Br + [H] | 108.1 |
| C-H | O=C[C]=CBr + [H] | 112.1 |

**O=CC=CC(F)(F)F**

| bond | radicals formed | enthalpy of homolysis (kcal/mol) |
| --- | --- | --- |
| C-H | O=[C]C=CC(F)(F)F + [H] | 88.1 |
| C-C | [CH]=O + [CH]=CC(F)(F)F | 96.2 |
| C-C | [CH]=CC=O + F[C](F)F | 107.7 |
| C-F | O=CC=C[C](F)F + [F] | 109.6 |
| C-H | O=C[C]=CC(F)(F)F + [H] | 111.0 |
| C-H | O=CC=[C]C(F)(F)F + [H] | 114.3 |

**O=CC=CC(F)F**

| bond | radicals formed | enthalpy of homolysis (kcal/mol) |
| --- | --- | --- |
| C-H | O=CC=C[C](F)F + [H] | 85.0 |
| C-H | O=[C]C=CC(F)F + [H] | 91.1 |
| C-C | [CH]=O + [CH]=CC(F)F | 95.9 |
| C-F | O=CC=C[CH]F + [F] | 100.5 |
| C-C | [CH]=CC=O + F[CH]F | 104.1 |
| C-H | O=CC=[C]C(F)F + [H] | 113.1 |
| C-H | O=C[C]=CC(F)F + [H] | 113.4 |

**O=CC=CC1CCC1**

| bond | radicals formed | enthalpy of homolysis (kcal/mol) |
| --- | --- | --- |
| C-H | O=CC=C[C]1CCC1 + [H] | 82.2 |
| C-H | O=[C]C=CC1CCC1 + [H] | 90.3 |
| C-C | [CH]=O + [CH]=CC1CCC1 | 98.4 |
| C-H | O=CC=CC1C[CH]C1 + [H] | 100.4 |
| C-H | O=CC=CC1[CH]CC1 + [H] | 100.7 |
| C-C | [CH]=CC=O + [CH]1CCC1 | 104.3 |
| C-H | O=CC=[C]C1CCC1 + [H] | 108.8 |
| C-H | O=C[C]=CC1CCC1 + [H] | 112.9 |